**Geometry (computed, gas phase, Å, at the energy minimum)**

14
C4H6N2O2
C -0.640 -1.024 0.638
N 0.416 0.895 0.085
H -1.407 -0.153 2.455
O 0.311 -0.141 -2.671
C 0.706 -0.940 -1.566
H -1.059 -2.011 0.697
H 0.338 -1.946 -1.753
O -0.257 2.151 1.969
H 0.449 0.773 -2.407
N -0.862 -0.064 1.618
C 0.150 -0.420 -0.288
H 1.797 -0.980 -1.502
H 0.269 2.815 1.512
C -0.211 1.045 1.214

Structure: OCc1c[nH]c(O)n1

23
C10H12Si
H 0.482 2.267 -1.214
H -2.633 0.400 -0.950
Si -0.591 1.643 -0.415
H -0.861 -1.321 -1.187
H 1.641 -1.817 3.604
H -0.327 -0.413 4.132
H -2.041 1.251 -2.365
C -0.408 0.477 2.180
H -1.391 2.701 0.241
H -1.265 1.090 2.426
C -1.120 -0.680 -2.032
C 1.077 -0.252 -3.485
H 2.668 -1.702 1.356
C 1.274 -0.245 0.624
H 1.734 -0.204 -0.357
C 0.121 -0.370 3.149
C -1.730 0.634 -1.519
C 1.227 -1.158 2.853
C 1.805 -1.094 1.589
H 1.949 -0.070 -4.063
C 0.083 -0.465 -2.837
C 0.157 0.555 0.901
H -1.849 -1.227 -2.631

Structure: C#CCC[SiH2]c1ccccc1

53
C18H32N2O
H -0.793 3.249 -4.467
O -2.035 -1.581 3.939
H -0.414 -1.603 0.135
C -0.333 -0.432 2.601
H -0.388 0.388 3.324
H 2.997 -0.807 2.831
H -2.944 0.245 3.608
H 0.149 2.019 -5.296
H -2.605 1.728 -4.207
H -3.948 -1.195 3.422
C -1.309 -0.125 1.438
C 1.809 2.299 -3.157
C -1.657 1.215 -4.366
H 1.146 -1.234 1.465
H 2.742 -0.057 -0.784
H 2.340 -2.203 4.825
H 3.532 2.028 -1.870
H 1.794 -2.908 3.311
H -1.744 0.673 -5.306
C 1.656 -2.059 3.987
C 0.797 -0.132 -1.716
C -0.746 -1.701 3.349
N 1.060 -0.490 2.151
H -3.457 -0.234 1.204
C 2.466 1.795 -1.872
H -1.656 -0.776 -3.406
H 1.930 3.381 -3.249
H -0.079 -2.950 4.953
H -2.681 -1.800 1.368
H 0.672 -0.083 -3.840
H 0.812 0.567 0.198
H 2.778 -0.224 -2.533
H -0.141 2.379 -2.295
H 0.107 -1.225 5.231
C 0.344 1.909 -3.158
C -2.963 -0.779 3.217
C 2.272 0.287 -1.709
H -1.435 0.958 1.383
H -0.744 -2.537 2.633
H 0.761 -1.233 -1.734
H 2.303 1.845 -4.024
C 1.988 -0.772 3.244
C 0.216 -2.012 4.480
H -1.691 -0.663 -0.596
N 0.122 0.362 -0.515
C -1.345 0.249 -3.201
H -1.855 0.585 -2.298
H 2.025 2.316 -1.019
H 1.950 0.074 3.935
C -0.469 2.210 -4.415
C 0.158 0.402 -2.997
C -0.825 -0.579 0.063
C -2.668 -0.770 1.734

Structure: C1C[C@@H]2CCC[C@@H](NC[C@H]3CCO[C@@H]4CCCN[C@@H]34)[C@H]2C1

22
C6H9NO5S
O -1.163 3.113 -0.194
H 1.842 0.498 -1.254
C 0.868 1.555 0.320
C -0.200 -2.624 -1.002
C 0.555 -1.518 -1.019
H 0.894 -1.155 -1.982
S -0.759 1.749 -0.361
C 1.332 2.477 1.159
C 1.655 0.387 -0.186
H 0.731 3.335 1.419
O -0.767 -2.573 1.224
H -1.823 1.204 1.654
H 2.601 0.319 0.347
O -0.707 1.157 -1.670
C -1.781 0.748 0.669
H 2.326 2.393 1.577
H -2.763 0.757 0.200
O 0.936 -0.828 0.054
O -1.216 -4.348 0.053
H -1.380 -0.262 0.719
N -0.760 -3.217 0.179
H -0.422 -3.165 -1.903

Structure: C=C(CO/C=C\[N+](=O)[O-])S(C)(=O)=O

26
C10H14O2
H 0.034 -1.173 -3.830
C 1.349 -1.031 -2.196
C 0.928 -0.104 0.649
H -1.440 1.009 1.672
C -0.237 2.427 -0.299
H 2.559 0.502 -0.593
C 0.837 -1.625 -3.269
C -2.077 -0.768 2.131
H 2.150 -1.469 -1.612
O 0.903 0.182 -1.766
O -1.878 0.600 2.426
H 1.572 2.609 -1.347
H 1.238 -2.573 -3.588
H -0.605 -1.117 -0.334
C 1.470 0.625 -0.544
H -2.439 2.902 -0.038
H 1.729 2.529 0.406
C -1.408 2.676 -0.159
H -0.978 -2.557 1.700
C 1.185 2.126 -0.450
C -0.124 -0.920 0.618
H 1.412 0.120 1.595
H -2.759 -0.888 1.283
H -2.554 -1.200 3.008
C -0.765 -1.494 1.839
H -0.105 -1.388 2.701

Structure: C#CC[C@@H](/C=C/CCO)OC=C

20
C6H9ClO3S
S -0.025 1.115 1.535
O 0.160 1.644 -1.845
H 0.075 3.023 0.098
H 0.348 3.394 1.830
H -1.788 -1.986 -1.088
H 0.904 -2.037 -1.541
Cl 2.302 -2.454 0.297
C -0.147 -1.252 0.185
C 0.578 2.717 1.011
C -1.478 -1.089 -0.557
O -1.249 -0.069 -1.545
C 0.715 -2.297 -0.501
C 0.446 0.148 0.058
H -0.310 -1.539 1.224
H -2.263 -0.748 0.112
H 0.242 -3.274 -0.457
H 1.533 0.172 -0.006
O -1.506 1.177 1.537
H 1.655 2.661 0.861
C -0.194 0.695 -1.206

Structure: C[S@@](=O)[C@@H]1C(=O)OC[C@H]1CCl